# Calculated geometry and vibrations (isolated molecules, Å, at the energy minimum)

## C#C[C@]1(OC(F)(F)F)S[C@H](F)[C@@H]1CC, C8H8F4OS

Frequencies (harmonic, cm-1): 42, 51, 80, 105, 111, 132, 151, 174, 219, 260, 262, 306, 335, 382, 403, 441, 465, 484, 548, 572, 631, 654, 670, 685, 694, 730, 781, 818, 862, 905, 940, 975, 1038, 1062, 1093, 1126, 1184, 1193, 1223, 1233, 1256, 1292, 1296, 1301, 1343, 1371, 1400, 1424, 1493, 1509, 1514, 2175, 3041, 3050, 3075, 3099, 3121, 3125, 3127, 3459
Zero-point energy: 4.122 eV
Entropy at 298.15 K (vibrations below 60 cm^-1 counted as 60): 494.8 J/(mol K)
Rotational constants (GHz): 0.914, 0.479, 0.413

22
C8H8F4OS
C -1.27 -1.31 -0.32
F 2.39 2.42 0.32
C 2.46 1.21 0.87
C -0.60 0.27 -2.27
H -1.75 2.26 2.31
C -0.73 -2.06 0.90
S 0.46 1.67 -1.84
H -1.52 -2.63 1.38
O 1.71 0.30 0.22
H 0.65 -1.16 -1.28
C 0.43 0.69 -0.27
F 2.12 1.33 2.15
H -0.38 -0.19 -3.23
H -0.33 -1.36 1.64
H 0.07 -2.74 0.62
H -2.08 -0.65 -0.03
F 3.72 0.80 0.83
C -0.19 -0.52 -1.02
H -1.69 -2.02 -1.04
C -0.40 1.30 0.76
C -1.12 1.80 1.58
F -1.93 0.60 -2.27

## C#C[C@]1(OC(F)(F)F)S[C@@H](F)[C@H]1CC, C8H8F4OS

Frequencies (harmonic, cm-1): 45, 54, 76, 102, 105, 129, 159, 172, 206, 250, 286, 290, 375, 390, 408, 433, 467, 473, 542, 553, 631, 659, 674, 683, 714, 724, 776, 810, 862, 883, 960, 976, 1047, 1063, 1109, 1126, 1160, 1193, 1219, 1235, 1254, 1291, 1296, 1302, 1349, 1375, 1398, 1423, 1495, 1509, 1514, 2177, 3041, 3052, 3075, 3107, 3125, 3127, 3128, 3460
Zero-point energy: 4.123 eV
Entropy at 298.15 K (vibrations below 60 cm^-1 counted as 60): 495.6 J/(mol K)
Rotational constants (GHz): 0.775, 0.518, 0.481

22
C8H8F4OS
C 1.04 -2.08 -0.21
H -0.55 -0.85 1.63
F 1.96 2.00 -1.42
O 0.08 0.87 -1.07
H -0.69 -1.46 -1.35
H -2.92 -0.53 1.41
C -2.29 -0.16 0.60
C 0.64 2.00 -1.56
F 0.18 3.11 -0.97
H 1.30 -2.91 -0.87
F -2.94 -0.46 -0.57
S -1.84 1.59 0.74
C -0.44 -1.73 -0.32
C 1.78 1.53 1.90
H 1.67 -1.23 -0.49
H 1.30 -2.37 0.81
H -1.05 -2.60 -0.06
C 0.88 1.21 1.17
C -0.83 -0.60 0.61
F 0.37 2.06 -2.85
C -0.23 0.80 0.32
H 2.57 1.82 2.54

## CN(c1ccnc(Br)c1[N+](=O)[O-])[C@H]1C[C@@H]2CCNC[C@H]2C1, C14H19BrN4O2

Frequencies (harmonic, cm-1): 22, 27, 40, 57, 86, 114, 131, 163, 170, 182, 196, 206, 214, 277, 279, 295, 296, 329, 337, 364, 394, 425, 435, 462, 486, 489, 513, 587, 601, 610, 638, 645, 727, 740, 770, 777, 788, 819, 829, 860, 863, 894, 903, 932, 947, 974, 986, 997, 1026, 1040, 1070, 1087, 1103, 1107, 1119, 1136, 1143, 1152, 1162, 1173, 1184, 1210, 1223, 1229, 1260, 1272, 1276, 1295, 1306, 1323, 1328, 1330, 1337, 1360, 1374, 1387, 1391, 1395, 1406, 1411, 1423, 1450, 1465, 1482, 1489, 1491, 1496, 1499, 1503, 1509, 1515, 1541, 1571, 1585, 1630, 2964, 2985, 3011, 3014, 3017, 3024, 3049, 3056, 3070, 3083, 3093, 3097, 3102, 3105, 3137, 3160, 3186, 3232, 3512
Zero-point energy: 8.991 eV
Entropy at 298.15 K (vibrations below 60 cm^-1 counted as 60): 590.4 J/(mol K)
Rotational constants (GHz): 0.588, 0.118, 0.106

40
C14H19BrN4O2
C 0.26 -0.16 -0.25
Br 4.24 -1.29 -4.16
H -1.36 -1.81 -3.53
O 3.42 -0.44 -1.22
H -0.44 3.28 2.36
C -0.20 2.26 2.68
O 2.36 1.25 -2.07
H -0.10 -2.01 0.88
H 1.27 -0.53 -0.27
N -0.30 -0.32 -1.59
C 0.25 1.31 0.27
H -2.07 2.04 3.72
H -1.55 -1.04 0.63
H 0.82 -0.23 2.36
H -2.05 0.62 -1.01
H -1.59 1.30 1.38
H 0.87 2.24 2.90
H -2.30 -1.05 -1.55
C -0.51 1.25 1.60
H -0.19 1.98 -0.46
H -0.12 -2.87 -5.35
H -2.13 -0.44 3.07
N -0.84 0.52 4.39
H -0.86 -1.46 3.73
H -0.75 2.56 4.76
N 1.74 -2.21 -4.76
C -0.47 -0.99 0.83
C 2.38 -1.48 -3.87
H -1.96 0.23 -2.73
C -0.30 -1.67 -3.59
C 0.41 -2.28 -4.61
C -1.07 -0.47 3.33
C -0.24 -0.17 2.09
H 1.28 1.64 0.44
C -1.00 1.90 3.93
H 0.10 0.40 4.76
N 2.58 0.06 -1.96
C 0.38 -0.92 -2.61
C 1.78 -0.84 -2.80
C -1.73 -0.13 -1.73

## CN(c1ccnc(Br)c1[N+](=O)[O-])[C@H]1C[C@@H]2CCNC[C@@H]2C1, C14H19BrN4O2

Frequencies (harmonic, cm-1): 25, 29, 46, 61, 77, 113, 135, 156, 160, 182, 184, 202, 230, 250, 268, 296, 299, 351, 368, 384, 393, 411, 439, 442, 496, 526, 585, 594, 609, 624, 637, 667, 728, 744, 780, 784, 808, 832, 835, 857, 860, 892, 908, 920, 960, 974, 986, 992, 1029, 1041, 1061, 1067, 1083, 1087, 1124, 1133, 1146, 1154, 1169, 1177, 1191, 1201, 1220, 1234, 1258, 1268, 1272, 1296, 1304, 1313, 1327, 1335, 1345, 1352, 1362, 1390, 1394, 1396, 1407, 1423, 1429, 1443, 1465, 1482, 1486, 1493, 1500, 1504, 1512, 1514, 1515, 1544, 1570, 1588, 1632, 2933, 2939, 3021, 3035, 3038, 3044, 3052, 3063, 3070, 3084, 3088, 3091, 3102, 3108, 3114, 3136, 3186, 3225, 3545
Zero-point energy: 9.002 eV
Entropy at 298.15 K (vibrations below 60 cm^-1 counted as 60): 590.3 J/(mol K)
Rotational constants (GHz): 0.719, 0.105, 0.098

40
C14H19BrN4O2
Br -1.98 4.26 -4.67
C -0.56 1.67 -1.72
H 0.36 -2.75 0.24
H -1.86 -1.38 0.39
N -0.88 0.47 -1.15
H 2.81 -2.68 0.84
H 1.85 -0.14 0.48
H 0.58 0.24 2.71
C 0.54 2.44 -1.30
H -0.83 -2.44 2.28
H -2.50 -0.73 -1.82
C 2.01 -2.54 1.57
N 2.48 -1.61 2.59
C 0.26 -0.76 3.05
C 1.02 -0.71 0.05
C 1.48 -1.45 3.64
C 0.77 -1.97 0.89
C -0.29 0.12 0.14
H -0.94 -1.54 -1.66
H 1.69 4.21 -1.60
C 0.83 3.64 -1.92
C -1.25 -0.72 1.01
C -0.32 -1.56 1.88
H 3.34 -1.95 2.99
H 1.76 -3.52 1.99
H -0.11 1.05 0.65
C -1.43 -0.61 -1.95
H 1.90 -0.86 4.45
H 1.20 2.08 -0.53
H -1.22 -0.45 -3.00
H 1.27 -0.94 -0.98
H -0.51 -0.61 3.81
H 1.17 -2.42 4.07
H -1.93 -0.08 1.58
N -2.55 1.62 -3.22
O -3.46 1.58 -2.40
C -1.30 2.24 -2.78
O -2.60 1.17 -4.35
C -0.92 3.47 -3.32
N 0.11 4.17 -2.92

## CN(c1ccnc(Br)c1[N+](=O)[O-])[C@@H]1C[C@@H]2CCNC[C@@H]2C1, C14H19BrN4O2

Frequencies (harmonic, cm-1): 24, 36, 46, 60, 79, 120, 129, 154, 169, 170, 186, 206, 224, 255, 286, 288, 326, 348, 353, 374, 387, 414, 428, 455, 496, 509, 559, 604, 607, 609, 629, 662, 727, 743, 771, 779, 799, 813, 826, 860, 872, 879, 900, 910, 956, 981, 985, 1005, 1022, 1034, 1046, 1067, 1085, 1098, 1115, 1124, 1144, 1150, 1169, 1171, 1194, 1223, 1226, 1233, 1257, 1269, 1275, 1290, 1308, 1317, 1338, 1345, 1353, 1362, 1376, 1388, 1393, 1395, 1402, 1411, 1422, 1444, 1465, 1480, 1486, 1494, 1496, 1501, 1507, 1513, 1520, 1546, 1570, 1589, 1633, 3006, 3016, 3022, 3031, 3039, 3041, 3046, 3064, 3066, 3075, 3078, 3093, 3093, 3112, 3116, 3141, 3185, 3226, 3502
Zero-point energy: 9.001 eV
Entropy at 298.15 K (vibrations below 60 cm^-1 counted as 60): 590.4 J/(mol K)
Rotational constants (GHz): 0.741, 0.104, 0.097

40
C14H19BrN4O2
Br 5.28 -3.96 0.61
C 4.50 -0.06 0.81
C 2.34 -1.01 0.29
C -3.25 1.57 1.04
H -1.14 -0.33 1.94
H -3.52 2.62 1.20
H -0.38 -1.23 -1.47
N 2.27 -3.50 0.17
H -1.25 2.09 1.62
O 2.47 -4.20 -0.82
H 0.86 0.74 1.27
H -3.79 2.67 -1.41
C -1.73 1.48 0.85
N 1.01 -0.89 0.04
C 0.17 1.41 -0.67
H 0.32 0.96 -1.66
H 2.74 1.10 0.57
O 1.49 -3.75 1.07
H -2.02 0.39 -1.77
H 5.12 0.80 1.01
H -0.25 -2.56 -0.31
H -3.54 1.03 1.94
C -1.26 1.98 -0.53
H -1.88 1.93 -2.59
C 3.15 0.11 0.58
H -3.88 -0.02 -0.28
H -1.66 -0.61 0.29
N 5.14 -1.24 0.79
C 0.31 -1.80 -0.85
H 0.93 2.17 -0.55
N -3.59 1.67 -1.43
C -4.02 1.06 -0.17
H 1.01 -2.28 -1.52
C 3.02 -2.24 0.29
H -5.08 1.24 -0.04
H -1.26 3.07 -0.56
C 4.39 -2.29 0.54
C -2.17 1.47 -1.65
C -1.13 0.08 0.94
C 0.30 0.32 0.43